**Calculated reaction enthalpies from bond strengths (gas phase, 298.15 K, bond dissociation enthalpies in kcal/mol, from a machine-learned potential, ±0.6 kcal/mol)**

O=[N+]([O-])C1CN(Cc2ccccc2)CCO1 + hydrogen fluoride, F → FC1CN(Cc2ccccc2)CCO1 + O=[NH+][O-]; broken C-N in O=[N+]([O-])C1CN(Cc2ccccc2)CCO1 60.9, F-H in hydrogen fluoride, F 136.3; formed C-F in FC1CN(Cc2ccccc2)CCO1 117.8, N-H in O=[NH+][O-] 70.4; ΔH 197.2 - 188.2 = 9.0 kcal/mol

COC(=O)CC(N)CO + hydrogen fluoride, F → OCF + COC(=O)CCN; broken C-C in COC(=O)CC(N)CO 82.0, F-H in hydrogen fluoride, F 136.3; formed C-F in OCF 116.6, C-H in COC(=O)CCN 92.2; ΔH 218.3 - 208.8 = 9.5 kcal/mol